# Bond lengths and angles, computed (gas phase, atoms numbered as in the SMILES, hydrogens last)

## O=C(C[C@H]1CNCO[C@H]2CCCC[C@H]12)c1cc2[nH]cnc2cn1

bond	length (Å)
O1=C2	1.217
C2-C3	1.503
C3-C4	1.543
C4-C5	1.530
C5-N6	1.459
N6-C7	1.447
C7-O8	1.400
O8-C9	1.427
C9-C10	1.520
C10-C11	1.523
C11-C12	1.523
C12-C13	1.523
C13-C14	1.533
C2-C15	1.503
C15:C16	1.389
C16:C17	1.387
C17:N18	1.373
N18:C19	1.372
C19:N20	1.304
N20:C21	1.385
C21:C22	1.395
C22:N23	1.326
C14-C4	1.539
N23:C15	1.351
C14-C9	1.532
C21:C17	1.402

angle	value (degrees)
O1-C2-C3	122.6
O1-C2-C15	119.6
C3-C2-C15	117.8
C2-C3-C4	110.8
C3-C4-C5	108.8
C3-C4-C14	109.7
C5-C4-C14	115.5
C4-C5-N6	110.9
C5-N6-C7	112.8
N6-C7-O8	110.3
C7-O8-C9	115.2
O8-C9-C10	106.3
O8-C9-C14	110.3
C10-C9-C14	111.1

## O=C(C[C@H]1CNCO[C@H]2CCCC[C@@H]12)c1cc2[nH]cnc2cn1

bond	length (Å)
O1=C2	1.217
C2-C3	1.502
C3-C4	1.541
C4-C5	1.530
C5-N6	1.461
N6-C7	1.447
C7-O8	1.400
O8-C9	1.432
C9-C10	1.521
C10-C11	1.525
C11-C12	1.524
C12-C13	1.527
C13-C14	1.530
C2-C15	1.503
C15:C16	1.388
C16:C17	1.387
C17:N18	1.373
N18:C19	1.372
C19:N20	1.304
N20:C21	1.385
C21:C22	1.395
C22:N23	1.326
C14-C4	1.536
N23:C15	1.352
C14-C9	1.535
C21:C17	1.402

angle	value (degrees)
O1-C2-C3	122.6
O1-C2-C15	119.7
C3-C2-C15	117.7
C2-C3-C4	109.7
C3-C4-C5	110.7
C3-C4-C14	111.3
C5-C4-C14	114.6
C4-C5-N6	109.8
C5-N6-C7	114.2
N6-C7-O8	111.2
C7-O8-C9	116.3
O8-C9-C10	106.7
O8-C9-C14	109.4
C10-C9-C14	110.8

## O=C(C[C@H]1CNCO[C@@H]2CCCC[C@H]12)c1cc2[nH]cnc2cn1

bond	length (Å)
O1=C2	1.217
C2-C3	1.503
C3-C4	1.541
C4-C5	1.527
C5-N6	1.460
N6-C7	1.443
C7-O8	1.402
O8-C9	1.426
C9-C10	1.523
C10-C11	1.523
C11-C12	1.524
C12-C13	1.522
C13-C14	1.530
C2-C15	1.502
C15:C16	1.389
C16:C17	1.387
C17:N18	1.373
N18:C19	1.372
C19:N20	1.304
N20:C21	1.385
C21:C22	1.395
C22:N23	1.325
C14-C4	1.547
N23:C15	1.352
C14-C9	1.530
C21:C17	1.402

angle	value (degrees)
O1-C2-C3	122.4
O1-C2-C15	119.8
C3-C2-C15	117.7
C2-C3-C4	111.4
C3-C4-C5	110.5
C3-C4-C14	108.9
C5-C4-C14	116.2
C4-C5-N6	111.0
C5-N6-C7	114.6
N6-C7-O8	112.4
C7-O8-C9	113.4
O8-C9-C10	108.0
O8-C9-C14	112.2
C10-C9-C14	111.0